# Reaction thermochemistry, calculated (isolated molecules, 298.15 K, ±0.6 kcal/mol)

reaction: reaction enthalpy (kcal/mol)
- ClCOC1C=CCC1 + Cl (hydrogen chloride) → COC1C=CCC1 + ClCl (chlorine): 32.6
- COCC1CCCC1Br → COCC1=CCCC1 + Br (hydrogen bromide): 16.2
- COCC1CCCC1 (methoxymethylcyclopentane) → COCC1C=CCC1 + [H][H] (hydrogen): 26.5